## Conformers (calculated, gas phase, atoms numbered as in the SMILES, hydrogens last, machine-learned potential, ±0.4 kJ/mol)

### C[C@H]([C@H]1C[C@H](C(=O)O)CC[C@@H]1[N+](=O)[O-])n1cccn1

| conformer | shape | energy above the lowest (kJ/mol) |
| --- | --- | --- |
| 1 | C1-C2-C3-C4 166°; C4-C5-C6-O7 6°; C5-C6-O8-H28 -178°; C10-C11-N12-O13 -65°; C1-C2-N15-C16 45°; C2 on C3 equatorial; C6 on C5 axial; N12 on C11 equatorial | 0.00 |
| 2 | C1-C2-C3-C4 -55°; C4-C5-C6-O7 -131°; C5-C6-O8-H28 179°; C10-C11-N12-O13 114°; C1-C2-N15-C16 -147°; C2 on C3 equatorial; C6 on C5 axial; N12 on C11 equatorial | 0.24 |
| 3 | C1-C2-C3-C4 169°; C4-C5-C6-O7 -140°; C5-C6-O8-H28 177°; C10-C11-N12-O13 114°; C1-C2-N15-C16 48°; C2 on C3 equatorial; C6 on C5 axial; N12 on C11 equatorial | 0.96 |
| 4 | C1-C2-C3-C4 -177°; C4-C5-C6-O7 11°; C5-C6-O8-H28 -178°; C10-C11-N12-O13 -75°; C1-C2-N15-C16 -118°; C2 on C3 equatorial; C6 on C5 axial; N12 on C11 equatorial | 1.45 |
| 5 | C1-C2-C3-C4 -64°; C4-C5-C6-O7 -133°; C5-C6-O8-H28 -180°; C10-C11-N12-O13 -57°; C1-C2-N15-C16 17°; C2 on C3 equatorial; C6 on C5 axial; N12 on C11 equatorial | 3.67 |

### C[C@H]([C@H]1C[C@@H](C(=O)O)CC[C@H]1[N+](=O)[O-])n1cccn1

| conformer | shape | energy above the lowest (kJ/mol) |
| --- | --- | --- |
| 1 | C1-C2-C3-C4 68°; C4-C5-C6-O7 114°; C5-C6-O8-H28 179°; C10-C11-N12-O13 -68°; C1-C2-N15-C16 -126°; C2 on C3 equatorial; C6 on C5 equatorial; N12 on C11 axial | 0.00 |
| 2 | C1-C2-C3-C4 67°; C4-C5-C6-O7 6°; C5-C6-O8-H28 -180°; C10-C11-N12-O13 -69°; C1-C2-N15-C16 -125°; C2 on C3 equatorial; C6 on C5 equatorial; N12 on C11 axial | 0.18 |
| 3 | C1-C2-C3-C4 57°; C4-C5-C6-O7 3°; C5-C6-O8-H28 -180°; C10-C11-N12-O13 -71°; C1-C2-N15-C16 47°; C2 on C3 equatorial; C6 on C5 equatorial; N12 on C11 axial | 10.09 |
| 4 | C1-C2-C3-C4 58°; C4-C5-C6-O7 -96°; C5-C6-O8-H28 -177°; C10-C11-N12-O13 108°; C1-C2-N15-C16 47°; C2 on C3 equatorial; C6 on C5 equatorial; N12 on C11 axial | 12.64 |

### C[C@H]([C@@H]1C[C@H](C(=O)O)CC[C@H]1[N+](=O)[O-])n1cccn1

| conformer | shape | energy above the lowest (kJ/mol) |
| --- | --- | --- |
| 1 | C1-C2-C3-C4 -52°; C4-C5-C6-O7 -112°; C5-C6-O8-H28 -179°; C10-C11-N12-O13 -94°; C1-C2-N15-C16 -126°; C2 on C3 equatorial; C6 on C5 equatorial; N12 on C11 equatorial | 0.00 |
| 2 | C1-C2-C3-C4 -48°; C4-C5-C6-O7 -7°; C5-C6-O8-H28 180°; C10-C11-N12-O13 -91°; C1-C2-N15-C16 -124°; C2 on C3 equatorial; C6 on C5 equatorial; N12 on C11 equatorial | 2.21 |
| 3 | C1-C2-C3-C4 -81°; C4-C5-C6-O7 -111°; C5-C6-O8-H28 -179°; C10-C11-N12-O13 -84°; C1-C2-N15-C16 21°; C2 on C3 equatorial; C6 on C5 equatorial; N12 on C11 equatorial | 3.40 |
| 4 | C1-C2-C3-C4 -175°; C4-C5-C6-O7 -22°; C5-C6-O8-H28 178°; C10-C11-N12-O13 72°; C1-C2-N15-C16 -113°; C2 on C3 equatorial; C6 on C5 equatorial; N12 on C11 equatorial | 9.33 |